Conformers (calculated, isolated molecules, atoms numbered as in the SMILES, hydrogens last, ±0.004 eV):

C=C(CC(=O)c1ccccc1)n1cc2c(c1)SCCCC2:

| conformer | shape | ΔE (eV) |
| --- | --- | --- |
| 1 | C1-C2-C3-C4 -140°; C2-C3-C4-O5 -137°; C3-C4-C6-C7 -153°; C1-C2-N12-C13 -151° | 0.000 |
| 2 | C1-C2-C3-C4 -135°; C2-C3-C4-O5 -128°; C3-C4-C6-C7 18°; C1-C2-N12-C13 -152° | 0.007 |
| 3 | C1-C2-C3-C4 -132°; C2-C3-C4-O5 -125°; C3-C4-C6-C7 -164°; C1-C2-N12-C13 -152° | 0.009 |
| 4 | C1-C2-C3-C4 -25°; C2-C3-C4-O5 104°; C3-C4-C6-C7 -177°; C1-C2-N12-C13 21° | 0.039 |
| 5 | C1-C2-C3-C4 -110°; C2-C3-C4-O5 15°; C3-C4-C6-C7 174°; C1-C2-N12-C13 3° | 0.066 |

C=C(C[C@H](OC)C(C)=O)c1nnncc1F:

| conformer | shape | ΔE (eV) |
| --- | --- | --- |
| 1 | C1-C2-C3-C4 -121°; C2-C3-C4-O5 170°; C3-C4-O5-C6 164°; C3-C4-C7-C8 83°; C1-C2-C10-N11 -153° | 0.000 |
| 2 | C1-C2-C3-C4 110°; C2-C3-C4-O5 63°; C3-C4-O5-C6 156°; C3-C4-C7-C8 103°; C1-C2-C10-N11 -40° | 0.013 |
| 3 | C1-C2-C3-C4 -99°; C2-C3-C4-O5 -156°; C3-C4-O5-C6 81°; C3-C4-C7-C8 170°; C1-C2-C10-N11 169° | 0.026 |
| 4 | C1-C2-C3-C4 -98°; C2-C3-C4-O5 -53°; C3-C4-O5-C6 163°; C3-C4-C7-C8 88°; C1-C2-C10-N11 -145° | 0.026 |
| 5 | C1-C2-C3-C4 -109°; C2-C3-C4-O5 -63°; C3-C4-O5-C6 158°; C3-C4-C7-C8 94°; C1-C2-C10-N11 37° | 0.039 |

C=C(CC)[C@]1(C(C)C)C[C@@H](N(C)C)O[C@H]1B(O)O:

| conformer | shape | ΔE (eV) |
| --- | --- | --- |
| 1 | C1-C2-C3-C4 -11°; C1-C2-C5-C6 -120°; C2-C5-C6-C7 53°; C9-C10-N11-C12 -66°; O14-C15-B16-O17 8°; hydrogen bond O17-H···O14 2.13 Å | 0.000 |
| 2 | C1-C2-C3-C4 -86°; C1-C2-C5-C6 12°; C2-C5-C6-C7 -172°; C9-C10-N11-C12 -66°; O14-C15-B16-O17 -173°; hydrogen bond O18-H···O14 2.17 Å | 0.212 |
| 3 | C1-C2-C3-C4 -61°; C1-C2-C5-C6 -103°; C2-C5-C6-C7 45°; C9-C10-N11-C12 164°; O14-C15-B16-O17 33° | 0.381 |
| 4 | C1-C2-C3-C4 -106°; C1-C2-C5-C6 -50°; C2-C5-C6-C7 173°; C9-C10-N11-C12 -65°; O14-C15-B16-O17 168° | 0.391 |
| 5 | C1-C2-C3-C4 70°; C1-C2-C5-C6 127°; C2-C5-C6-C7 -58°; C9-C10-N11-C12 175°; O14-C15-B16-O17 -3° | 0.392 |